# Isomers, computed (gas phase, 298.15 K, machine-learned potential, ±0.8 kJ/mol)

## C6H11NO3

isomer: enthalpy above the lowest of these (kJ/mol)
- CO[C@H]1C[C@H](CN)C(=O)O1: 0
- CO[C@H]1C[C@@H](CN)C(=O)O1: 7

## C6H9NO

- C#CC/C(=N/C)OC: 15
- C#CC/C(=N\C)OC: 0

## C4H6N2O

- ONc1cc[nH]c1: 181
- Cc1cc(N)no1: 95
- COc1ccn[nH]1: 94
- CNc1ccno1: 142
- Cc1nc[nH]c1O: 0